Calculated deprotonation enthalpies of Cc1ccc2cc(C)c(S(N)(=O)=O)cc2c1 (gas phase, 298.15 K, ±0.6 kcal/mol)

| ion formed | atom | deprotonation enthalpy (kcal/mol) |
| --- | --- | --- |
| Cc1ccc2cc(C)c(S([NH-])(=O)=O)cc2c1 | N | 339.0 |